Conformers (calculated, isolated molecules, atoms numbered as in the SMILES, hydrogens last, ±0.1 kcal/mol)

CS/C=C/CSC:

{"conformer": "1", "shape": "C1-S2-C3-C4 149°; C3-C4-C5-S6 -109°; C4-C5-S6-C7 67°", "relative_energy_kcal_per_mol": 0.00}
{"conformer": "2", "shape": "C1-S2-C3-C4 -147°; C3-C4-C5-S6 -117°; C4-C5-S6-C7 66°", "relative_energy_kcal_per_mol": 0.09}
{"conformer": "3", "shape": "C1-S2-C3-C4 148°; C3-C4-C5-S6 116°; C4-C5-S6-C7 171°", "relative_energy_kcal_per_mol": 1.62}
{"conformer": "4", "shape": "C1-S2-C3-C4 -143°; C3-C4-C5-S6 -118°; C4-C5-S6-C7 -72°", "relative_energy_kcal_per_mol": 1.76}

CS/C=C\CSC:

{"conformer": "1", "shape": "C1-S2-C3-C4 -150°; C3-C4-C5-S6 -107°; C4-C5-S6-C7 66°", "relative_energy_kcal_per_mol": 0.00}
{"conformer": "2", "shape": "C1-S2-C3-C4 -176°; C3-C4-C5-S6 -111°; C4-C5-S6-C7 65°", "relative_energy_kcal_per_mol": 0.10}
{"conformer": "3", "shape": "C1-S2-C3-C4 -156°; C3-C4-C5-S6 120°; C4-C5-S6-C7 171°", "relative_energy_kcal_per_mol": 1.90}
{"conformer": "4", "shape": "C1-S2-C3-C4 154°; C3-C4-C5-S6 -129°; C4-C5-S6-C7 -73°", "relative_energy_kcal_per_mol": 2.09}
{"conformer": "5", "shape": "C1-S2-C3-C4 -150°; C3-C4-C5-S6 126°; C4-C5-S6-C7 72°", "relative_energy_kcal_per_mol": 2.09}

C1C[C@H]2[C@H](C1)NCN[C@H]2C[C@]12NCO[C@@H]1CCS2:

{"conformer": "1", "shape": "N8-C9-C10-C11 -78°; C9-C10-C11-N12 49°; C2 on C3 equatorial; C5 on C4 equatorial; C10 on C9 axial; hydrogen bond N12-H···N8 2.15 Å", "relative_energy_kcal_per_mol": 0.00}
{"conformer": "2", "shape": "N8-C9-C10-C11 -70°; C9-C10-C11-N12 65°; C2 on C3 equatorial; C5 on C4 equatorial; C10 on C9 axial", "relative_energy_kcal_per_mol": 3.71}
{"conformer": "3", "shape": "N8-C9-C10-C11 40°; C9-C10-C11-N12 -60°; C2 on C3 equatorial; C5 on C4 equatorial; C10 on C9 axial; hydrogen bond N12-H···N8 2.05 Å", "relative_energy_kcal_per_mol": 4.21}
{"conformer": "4", "shape": "N8-C9-C10-C11 -57°; C9-C10-C11-N12 -50°", "relative_energy_kcal_per_mol": 4.56}

NCc1ncnn1B(O)OC=O:

{"conformer": "1", "shape": "H13-N1-C2-C3 -180°; N1-C2-C3-N4 -124°; N6-N7-B8-O9 163°; N7-B8-O9-H18 -9°; N7-B8-O10-C11 174°; hydrogen bond O9-H···N1 1.72 Å", "relative_energy_kcal_per_mol": 0.00}
{"conformer": "2", "shape": "H13-N1-C2-C3 56°; N1-C2-C3-N4 0°; N6-N7-B8-O9 0°; N7-B8-O9-H18 0°; N7-B8-O10-C11 180°; hydrogen bond O9-H···N6 2.23 Å", "relative_energy_kcal_per_mol": 0.98}
{"conformer": "3", "shape": "H13-N1-C2-C3 68°; N1-C2-C3-N4 105°; N6-N7-B8-O9 2°; N7-B8-O9-H18 0°; N7-B8-O10-C11 -178°; hydrogen bond O9-H···N6 2.22 Å", "relative_energy_kcal_per_mol": 0.99}
{"conformer": "4", "shape": "H13-N1-C2-C3 77°; N1-C2-C3-N4 -104°; N6-N7-B8-O9 5°; N7-B8-O9-H18 0°; N7-B8-O10-C11 -176°; hydrogen bond O9-H···N6 2.22 Å", "relative_energy_kcal_per_mol": 1.43}
{"conformer": "5", "shape": "H13-N1-C2-C3 54°; N1-C2-C3-N4 -109°; N6-N7-B8-O9 -171°; N7-B8-O9-H18 -179°; N7-B8-O10-C11 51°", "relative_energy_kcal_per_mol": 5.35}

C=C(C)[C@H](Cl)CCOC:

{"conformer": "1", "shape": "C1-C2-C4-Cl5 -115°; C2-C4-C6-C7 -171°; C4-C6-C7-O8 61°; C6-C7-O8-C9 -178°", "relative_energy_kcal_per_mol": 0.00}
{"conformer": "2", "shape": "C1-C2-C4-Cl5 -118°; C2-C4-C6-C7 -60°; C4-C6-C7-O8 -61°; C6-C7-O8-C9 179°", "relative_energy_kcal_per_mol": 0.09}
{"conformer": "3", "shape": "C1-C2-C4-Cl5 114°; C2-C4-C6-C7 -174°; C4-C6-C7-O8 59°; C6-C7-O8-C9 -178°", "relative_energy_kcal_per_mol": 0.63}
{"conformer": "4", "shape": "C1-C2-C4-Cl5 -113°; C2-C4-C6-C7 -173°; C4-C6-C7-O8 174°; C6-C7-O8-C9 179°", "relative_energy_kcal_per_mol": 1.28}
{"conformer": "5", "shape": "C1-C2-C4-Cl5 -115°; C2-C4-C6-C7 -60°; C4-C6-C7-O8 -176°; C6-C7-O8-C9 180°", "relative_energy_kcal_per_mol": 1.31}

C#Cc1cccc(/C=C/C(=O)O)c1:

{"conformer": "1", "shape": "C6-C7-C8-C9 -178°; C8-C9-C10-O11 0°; C9-C10-O12-H20 180°", "relative_energy_kcal_per_mol": 0.00}
{"conformer": "2", "shape": "C6-C7-C8-C9 -2°; C8-C9-C10-O11 1°; C9-C10-O12-H20 180°", "relative_energy_kcal_per_mol": 0.03}
{"conformer": "3", "shape": "C6-C7-C8-C9 2°; C8-C9-C10-O11 179°; C9-C10-O12-H20 180°", "relative_energy_kcal_per_mol": 0.37}
{"conformer": "4", "shape": "C6-C7-C8-C9 -176°; C8-C9-C10-O11 180°; C9-C10-O12-H20 -180°", "relative_energy_kcal_per_mol": 0.43}
{"conformer": "5", "shape": "C6-C7-C8-C9 -174°; C8-C9-C10-O11 0°; C9-C10-O12-H20 0°", "relative_energy_kcal_per_mol": 5.46}